Computed acidities (gas phase, 298.15 K, from a machine-learned potential, ±2 kJ/mol):

NC(=O)CNC(=O)C(N)Cl:

ion formed: atom, deprotonation enthalpy (kJ/mol)
NC(=O)C[N-]C(=O)C(N)Cl: N, 1410
[NH-]C(=O)CNC(=O)C(N)Cl: N, 1448
NC(=O)[CH-]NC(=O)C(N)Cl: C, 1491
NC(=O)CNC(=O)[C-](N)Cl: C, 1498

NC(=O)CNC(=O)C(N)F:

NC(=O)C[N-]C(=O)C(N)F: N, 1423
[NH-]C(=O)CNC(=O)C(N)F: N, 1453
NC(=O)[CH-]NC(=O)C(N)F: C, 1510
NC(=O)CNC(=O)[C-](N)F: C, 1527

NC(=O)CNC(=O)C(N)O:

NC(=O)C[N-]C(=O)C(N)O: N, 1427
[NH-]C(=O)CNC(=O)C(N)O: N, 1453
NC(=O)CNC(=O)C(N)[O-]: O, 1471
NC(=O)[CH-]NC(=O)C(N)O: C, 1503
[NH-]C(O)C(=O)NCC(N)=O: N, 1510
NC(=O)CNC(=O)[C-](N)O: C, 1524

NC(=O)CNC(=O)C(N)Oc1ccccc1:

NC(=O)C[N-]C(=O)C(N)Oc1ccccc1: N, 1421
[NH-]C(=O)CNC(=O)C(N)Oc1ccccc1: N, 1453
NC(=O)CNC(=O)[C-](N)Oc1ccccc1: C, 1501
NC(=O)[CH-]NC(=O)C(N)Oc1ccccc1: C, 1502